Calculated geometry and vibrations (isolated molecules, Å, at the energy minimum):

CP(C)CN(C=O)CC(N)=O, C6H13N2O2P

Frequencies (harmonic, cm-1): 37, 46, 52, 84, 110, 164, 187, 200, 211, 248, 263, 282, 326, 384, 394, 451, 471, 551, 647, 668, 685, 726, 736, 750, 807, 838, 895, 900, 913, 947, 968, 995, 1026, 1137, 1191, 1200, 1297, 1317, 1319, 1335, 1349, 1407, 1418, 1463, 1466, 1469, 1473, 1477, 1482, 1490, 1634, 1722, 1768, 3010, 3022, 3027, 3028, 3084, 3087, 3112, 3115, 3127, 3132, 3156, 3537, 3698
Zero-point energy: 517 kJ/mol
Entropy at 298.15 K (vibrations below 60 cm^-1 counted as 60): 483.8 J/(mol K)
Rotational constants (GHz): 1.535, 0.559, 0.445

24
CP(C)CN(C=O)CC(N)=O C6H13N2O2P
C 2.171 -1.492 -0.991
P 1.515 0.200 -1.269
C 2.967 1.192 -0.745
C 0.542 0.366 0.305
N -0.720 -0.350 0.242
C -0.961 -1.448 0.986
O -2.043 -2.010 1.060
C -1.804 0.226 -0.539
C -2.615 1.186 0.325
N -3.489 0.569 1.155
O -2.456 2.391 0.269
H 1.353 -2.210 -1.036
H 2.874 -1.742 -1.784
H 2.676 -1.582 -0.028
H 2.693 2.246 -0.705
H 3.346 0.884 0.231
H 3.762 1.081 -1.481
H 1.120 -0.021 1.148
H 0.342 1.423 0.492
H -0.074 -1.801 1.531
H -2.427 -0.586 -0.907
H -1.378 0.782 -1.369
H -3.436 -0.432 1.268
H -3.956 1.130 1.844

CP(C)CN(C=O)CCC#N, C7H13N2OP

Frequencies (harmonic, cm-1): 38, 43, 57, 87, 103, 157, 183, 192, 201, 224, 276, 286, 296, 331, 371, 401, 443, 584, 668, 686, 729, 740, 800, 813, 836, 846, 901, 943, 968, 972, 1022, 1027, 1064, 1193, 1204, 1255, 1301, 1318, 1320, 1336, 1366, 1402, 1418, 1462, 1465, 1469, 1475, 1478, 1481, 1482, 1493, 1736, 2295, 2997, 3023, 3028, 3031, 3073, 3075, 3088, 3113, 3115, 3124, 3128, 3131, 3136
Zero-point energy: 516 kJ/mol
Entropy at 298.15 K (vibrations below 60 cm^-1 counted as 60): 486.4 J/(mol K)
Rotational constants (GHz): 1.270, 0.621, 0.472

24
CP(C)CN(C=O)CCC#N C7H13N2OP
C -0.868 0.783 -2.490
P -0.310 -0.760 -1.668
C 1.147 -1.166 -2.707
C 0.617 0.009 -0.254
N -0.272 0.511 0.779
C -0.439 1.836 1.000
O -1.166 2.297 1.861
C -1.004 -0.418 1.618
C -0.383 -0.536 3.013
C 0.998 -1.010 2.937
N 2.086 -1.385 2.820
H -1.597 1.289 -1.857
H -1.361 0.536 -3.429
H -0.037 1.461 -2.692
H 0.809 -1.478 -3.694
H 1.820 -0.314 -2.819
H 1.693 -1.997 -2.262
H 1.224 0.843 -0.615
H 1.299 -0.729 0.172
H 0.156 2.463 0.321
H -1.023 -1.384 1.118
H -2.025 -0.059 1.730
H -0.402 0.439 3.495
H -0.961 -1.230 3.622

CP(C)CN(C=O)CCF, C6H13FNOP

Frequencies (harmonic, cm-1): 42, 45, 57, 101, 115, 170, 188, 201, 227, 250, 282, 298, 321, 372, 414, 540, 667, 685, 727, 739, 803, 823, 840, 892, 902, 945, 968, 1002, 1024, 1084, 1122, 1195, 1229, 1279, 1299, 1318, 1333, 1335, 1401, 1418, 1430, 1458, 1464, 1468, 1473, 1477, 1482, 1486, 1517, 1739, 2989, 3022, 3026, 3032, 3066, 3071, 3095, 3112, 3114, 3123, 3128, 3130, 3138
Zero-point energy: 501 kJ/mol
Entropy at 298.15 K (vibrations below 60 cm^-1 counted as 60): 469.2 J/(mol K)
Rotational constants (GHz): 1.534, 0.696, 0.535

23
CP(C)CN(C=O)CCF C6H13FNOP
C -1.587 -1.846 -0.882
P 0.080 -1.735 -0.123
C -0.196 -2.745 1.385
C -0.102 -0.066 0.674
N 0.002 1.013 -0.289
C -1.076 1.741 -0.664
O -1.043 2.662 -1.458
C 1.297 1.350 -0.851
C 1.974 2.455 -0.079
F 2.233 2.023 1.219
H -1.671 -1.113 -1.685
H -2.379 -1.670 -0.152
H -1.721 -2.834 -1.320
H 0.674 -2.675 2.038
H -1.082 -2.425 1.935
H -0.317 -3.789 1.101
H 0.666 0.052 1.439
H -1.076 0.003 1.165
H -2.002 1.413 -0.170
H 1.151 1.684 -1.877
H 1.915 0.453 -0.852
H 1.333 3.331 -0.017
H 2.927 2.720 -0.536

CP(C)CN(C=O)CCc1ccccc1, C12H18NOP

Frequencies (harmonic, cm-1): 27, 34, 41, 54, 68, 99, 125, 162, 186, 199, 219, 246, 283, 294, 302, 335, 355, 405, 413, 475, 505, 581, 628, 667, 685, 714, 729, 741, 766, 778, 802, 825, 841, 863, 901, 915, 944, 958, 967, 989, 998, 1006, 1019, 1023, 1036, 1050, 1105, 1171, 1185, 1198, 1199, 1233, 1238, 1297, 1316, 1319, 1332, 1334, 1358, 1372, 1398, 1420, 1461, 1464, 1468, 1472, 1477, 1482, 1486, 1491, 1498, 1533, 1631, 1653, 1737, 2977, 3019, 3022, 3024, 3050, 3060, 3078, 3107, 3111, 3111, 3120, 3126, 3128, 3165, 3171, 3184, 3194, 3205
Zero-point energy: 732 kJ/mol
Entropy at 298.15 K (vibrations below 60 cm^-1 counted as 60): 541.6 J/(mol K)
Rotational constants (GHz): 0.684, 0.385, 0.296

33
CP(C)CN(C=O)CCc1ccccc1 C12H18NOP
C -0.972 -2.339 2.825
P -1.671 -1.006 1.774
C -2.777 -1.999 0.695
C -0.266 -0.849 0.570
N 0.870 -0.142 1.128
C 2.033 -0.777 1.399
O 3.031 -0.234 1.835
C 0.787 1.295 1.348
C 1.466 2.097 0.232
C 0.909 1.753 -1.120
C -0.293 2.309 -1.561
C -0.859 1.918 -2.769
C -0.228 0.959 -3.556
C 0.975 0.406 -3.132
C 1.539 0.803 -1.923
H -0.120 -1.950 3.381
H -1.720 -2.664 3.547
H -0.652 -3.198 2.233
H -2.264 -2.862 0.267
H -3.631 -2.349 1.274
H -3.154 -1.374 -0.113
H 0.065 -1.843 0.257
H -0.623 -0.328 -0.322
H 1.988 -1.855 1.183
H 1.266 1.522 2.299
H -0.269 1.552 1.419
H 2.535 1.891 0.265
H 1.324 3.158 0.445
H -0.789 3.054 -0.950
H -1.788 2.362 -3.097
H -0.666 0.654 -4.496
H 1.477 -0.332 -3.743
H 2.476 0.371 -1.594

CP(C)CN(C=O)COc1ccccc1, C11H16NO2P

Frequencies (harmonic, cm-1): 22, 36, 49, 53, 101, 108, 160, 181, 195, 207, 236, 242, 278, 296, 310, 336, 398, 418, 423, 515, 534, 612, 630, 672, 693, 708, 729, 739, 768, 793, 804, 837, 848, 881, 905, 920, 946, 968, 986, 1001, 1015, 1027, 1044, 1075, 1088, 1114, 1170, 1183, 1202, 1249, 1258, 1296, 1316, 1318, 1335, 1343, 1366, 1421, 1432, 1461, 1464, 1469, 1473, 1478, 1483, 1492, 1522, 1535, 1640, 1650, 1746, 2990, 3022, 3025, 3034, 3083, 3094, 3112, 3113, 3126, 3130, 3144, 3184, 3191, 3202, 3209, 3213
Zero-point energy: 670 kJ/mol
Entropy at 298.15 K (vibrations below 60 cm^-1 counted as 60): 531.0 J/(mol K)
Rotational constants (GHz): 1.020, 0.283, 0.244

31
CP(C)CN(C=O)COc1ccccc1 C11H16NO2P
C -2.668 -2.123 -2.278
P -2.371 -0.343 -1.943
C -3.877 0.045 -0.968
C -1.184 -0.567 -0.531
N -0.746 0.699 0.030
C -1.261 1.165 1.198
O -0.984 2.227 1.717
C 0.225 1.465 -0.714
O 1.415 0.737 -0.921
C 2.226 0.492 0.158
C 3.272 -0.398 -0.081
C 4.166 -0.700 0.934
C 4.023 -0.123 2.194
C 2.978 0.760 2.420
C 2.069 1.077 1.410
H -2.906 -2.678 -1.369
H -3.499 -2.221 -2.976
H -1.787 -2.561 -2.744
H -4.066 -0.699 -0.191
H -4.736 0.084 -1.636
H -3.773 1.027 -0.507
H -0.310 -1.116 -0.885
H -1.648 -1.157 0.263
H -1.977 0.459 1.644
H 0.389 2.398 -0.181
H -0.148 1.658 -1.717
H 3.367 -0.835 -1.065
H 4.977 -1.389 0.740
H 4.718 -0.361 2.985
H 2.853 1.215 3.393
H 1.262 1.763 1.619

CP(C)CN(C=O)C[Si](C)(C)C, C8H20NOPSi

Frequencies (harmonic, cm-1): 31, 43, 66, 74, 112, 126, 142, 153, 173, 178, 190, 191, 198, 206, 214, 219, 229, 238, 284, 314, 343, 368, 416, 602, 650, 677, 680, 684, 700, 707, 715, 731, 744, 776, 806, 818, 839, 870, 875, 879, 897, 923, 948, 968, 1020, 1188, 1199, 1265, 1280, 1284, 1290, 1292, 1316, 1318, 1334, 1416, 1440, 1456, 1460, 1463, 1466, 1466, 1469, 1472, 1475, 1478, 1482, 1484, 1490, 1731, 2987, 3011, 3016, 3021, 3023, 3026, 3026, 3028, 3074, 3090, 3101, 3103, 3105, 3108, 3112, 3113, 3125, 3129, 3129, 3142
Zero-point energy: 709 kJ/mol
Entropy at 298.15 K (vibrations below 60 cm^-1 counted as 60): 566.4 J/(mol K)
Rotational constants (GHz): 1.071, 0.430, 0.379

32
CP(C)CN(C=O)C[Si](C)(C)C C8H20NOPSi
C 2.353 1.248 -1.287
P 1.010 2.088 -0.361
C 1.147 3.773 -1.079
C -0.425 1.504 -1.388
N -0.806 0.143 -1.073
C -0.625 -0.856 -1.957
O -0.941 -2.017 -1.752
C -1.475 -0.136 0.197
Si -0.719 -1.503 1.293
C -0.860 -0.844 3.041
C 1.085 -1.743 0.882
C -1.679 -3.093 1.176
H 2.258 0.169 -1.166
H 2.326 1.493 -2.351
H 3.318 1.545 -0.879
H 0.314 4.387 -0.739
H 1.156 3.754 -2.170
H 2.068 4.237 -0.729
H -1.273 2.172 -1.217
H -0.164 1.560 -2.448
H -0.157 -0.524 -2.895
H -1.454 0.792 0.771
H -2.526 -0.373 0.001
H -0.479 -1.567 3.765
H -0.291 0.080 3.159
H -1.899 -0.634 3.304
H 1.638 -0.808 0.991
H 1.527 -2.469 1.567
H 1.214 -2.116 -0.133
H -1.288 -3.827 1.884
H -1.620 -3.504 0.171
H -2.731 -2.931 1.420